Fish of single atoms of Cl and Na, Na7Cl7, computed

Start (Å):
Na 4.37 0.96 0.04
Cl 2.37 2.03 0.06
Na 0.32 3.04 0.01
Cl -1.45 1.96 -0.03
Na -3.08 0.48 0.02
Cl -4.80 -1.07 -0.05
Na -6.46 -2.38 -0.10
Cl -6.47 -0.00 0.03
Na -6.48 2.27 -0.07
Cl -4.82 1.09 0.15
Na -1.35 -2.07 -0.09
Cl 0.33 -3.00 0.04
Na 2.39 -2.06 -0.03
Cl 4.33 -1.12 0.03

Relaxed: Na7Cl7
Energy released: 526 kcal/mol, ±2%

Relaxed positions (Å):
Na 5.15 0.01 0.05
Cl 3.83 2.15 0.11
Na 1.34 2.14 0.17
Cl -1.02 1.24 0.17
Na -3.61 1.65 0.18
Cl -4.14 -0.94 -0.10
Na -6.63 -1.36 -0.20
Cl -8.71 0.02 -0.08
Na -7.81 2.36 0.16
Cl -5.51 3.32 0.31
Na -1.54 -1.35 -0.12
Cl 0.19 -3.19 -0.33
Na 2.67 -3.43 -0.23
Cl 4.98 -2.48 -0.05


Heart of single atoms of S, S20

Start (Å):
S (-0.05, 1.91, -0.03); S (0.81, 3.54, 0.00); S (2.36, 4.53, -0.10); S (4.16, 4.37, 0.06); S (5.56, 3.14, 0.17); S (6.08, 1.36, 0.03); S (5.53, -0.27, -0.04); S (4.37, -1.81, 0.00); S (2.91, -3.01, 0.09); S (1.56, -4.20, 0.04); S (0.42, -5.62, -0.04); S (-1.64, -4.19, 0.06); S (-3.00, -3.03, 0.06); S (-4.41, -1.72, -0.01); S (-5.51, -0.23, -0.02); S (-6.11, 1.39, -0.02); S (-5.67, 3.26, -0.03); S (-4.18, 4.31, 0.03); S (-2.42, 4.50, 0.01); S (-0.85, 3.57, -0.01)

Relaxed: S5, 2 S4, S3 and 2 S2
Energy released: 32.5 eV, ±2%

Relaxed positions (Å):
S (-1.23, -0.96, -1.12); S (0.07, -0.73, -2.70); S (1.71, 3.12, -1.18); S (0.75, 1.68, -0.07); S (1.99, 1.58, 1.54); S (3.92, 1.80, 0.58); S (3.37, 1.89, -1.36); S (2.36, -3.03, -1.21); S (2.29, -1.49, -0.09); S (2.67, -2.22, 1.86); S (2.91, -4.10, 1.67); S (-0.65, -3.97, 0.76); S (-0.97, -2.60, 2.02); S (-2.12, 0.86, 2.27); S (-3.56, 0.50, 1.09); S (-4.18, 4.22, 0.32); S (-4.28, 6.01, -0.32); S (-1.46, 5.03, -1.16); S (-2.23, 3.54, -0.25); S (-1.44, 0.66, -2.39)

Heated to 2200 K, 1.5 ps at each temperature: S6, 2 S3 and 4 S2


Snake of single atoms of Mg, Mg12

Start (Å):
Mg (-0.05, 0.00, 0.05); Mg (1.09, 1.83, 0.08); Mg (2.78, 2.92, 0.08); Mg (4.50, 1.49, 0.09); Mg (5.70, -0.26, -0.11); Mg (7.04, -2.14, -0.04); Mg (8.75, -2.76, 0.06); Mg (10.19, -1.22, 0.01); Mg (11.31, 0.61, -0.11); Mg (12.46, 2.37, -0.07); Mg (14.47, 2.67, -0.00); Mg (15.91, 1.02, -0.05)

Relaxed: Mg12
Energy released: 2320 kJ/mol, ±2%

Relaxed positions (Å):
Mg (4.11, -1.05, 0.60); Mg (3.05, 1.88, 0.12); Mg (5.25, 3.58, -1.27); Mg (4.83, 0.62, -1.82); Mg (5.98, 1.47, 0.97); Mg (7.87, 1.80, -1.39); Mg (7.21, -1.07, -0.22); Mg (8.99, 0.92, 1.41); Mg (11.10, -1.51, 1.74); Mg (10.33, -0.24, -1.00); Mg (12.18, 1.24, 1.15); Mg (13.24, -1.10, -0.29)

Heated to 2200 K, 1.5 ps at each temperature: Mg2 and 10 Mg


Stick-man of single atoms of O, O19

Start (Å):
O (1.17, -0.05, 0.10); O (0.72, 0.99, 0.04); O (-0.55, 1.08, -0.07); O (-1.25, -0.10, -0.01); O (-0.68, -1.05, -0.02); O (0.64, -1.10, -0.08); O (-0.09, -2.32, -0.04); O (0.05, -3.61, -0.07); O (-0.07, -4.82, 0.05); O (-2.70, -2.00, 0.06); O (-1.51, -2.25, 0.00); O (1.78, -1.11, -0.03); O (2.75, -0.45, 0.04); O (-2.03, -7.99, 0.01); O (-1.34, -7.12, 0.10); O (-0.82, -6.24, -0.02); O (0.86, -6.11, 0.03); O (1.44, -7.16, 0.03); O (2.09, -7.94, -0.00)

Relaxed: 3 O3 and 5 O2
Energy released: 7794 kJ/mol, ±2%

Heated to 2200 K, 1.5 ps at each temperature: 2 O3, 6 O2 (oxygen) and O


Table of single atoms of Be and O, Be11O11

Start (Å):
O -3.11 -2.06 -0.04
Be -1.73 -2.14 -0.00
O -0.18 -2.07 -0.08
Be 1.26 -2.09 -0.03
O 2.94 -2.11 0.06
Be 3.23 -0.90 -0.11
O 3.17 0.54 -0.07
Be 3.19 2.05 0.03
O 1.74 2.19 -0.01
Be 0.19 2.09 0.07
O -1.30 2.11 0.07
Be -2.88 2.08 0.07
O -3.22 0.89 -0.11
Be -3.16 -0.51 -0.00
O -3.20 -2.01 -1.66
Be -3.31 -2.13 -3.09
O -3.30 2.11 -1.59
Be -3.13 2.21 -3.25
O 3.17 -2.12 -1.58
Be 3.19 -2.13 -3.21
O 3.23 2.06 -1.68
Be 3.20 2.09 -3.17

Relaxed: Be11O11
Energy released: 30.5 eV, ±2%

Relaxed positions (Å):
O (-2.09, -1.76, -1.01); Be (-1.02, -2.57, -0.58); O (0.13, -3.32, -0.16); Be (1.48, -3.24, 0.20); O (2.86, -2.91, 0.55); Be (3.08, -1.27, 0.77); O (2.67, 0.07, 0.59); Be (2.85, 1.58, -0.27); O (1.65, 2.33, -0.64); Be (0.28, 2.38, -0.92); O (-1.12, 2.31, -1.22); Be (-2.48, 2.10, -1.58); O (-3.29, 0.72, -1.75); Be (-2.71, -0.54, -1.39); O (-5.41, 1.15, -3.48); Be (-6.43, 0.91, -4.38); O (-3.79, 2.97, -2.02); Be (-4.37, 1.53, -2.55); O (4.72, -1.33, 0.47); Be (4.32, -2.67, 0.31); O (4.36, 1.50, -0.47); Be (4.28, 0.23, 0.17)


Tree of single atoms of F, F12

Start (Å):
F 0.05 -0.02 -0.09
F 0.10 1.15 -0.01
F -0.01 2.35 -0.04
F 0.06 3.41 0.03
F -0.17 4.60 -0.06
F 0.03 5.75 -0.08
F -2.58 2.55 0.09
F -1.20 2.10 0.00
F 1.29 2.03 0.13
F 2.49 2.54 -0.04
F -1.62 4.46 0.00
F 1.63 4.55 0.00

Relaxed: 5 F2 (fluorine) and 2 F
Energy released: 5458 kJ/mol, ±2%

Relaxed positions (Å):
F 0.28 -1.64 -0.16
F 0.27 -0.25 0.13
F -0.24 2.41 -0.38
F 0.46 3.56 0.06
F -0.15 6.31 -0.21
F 0.36 7.62 -0.06
F -4.32 1.78 0.02
F -2.93 2.04 -0.01
F 2.64 1.36 -0.03
F 3.52 2.45 0.19
F -2.60 4.74 -0.10
F 2.77 5.13 0.49